A distorted molecule, calculated positions (Å) and forces (eV/Å, ±0.009). Atoms in the order of the SMILES, hydrogens last

# C=C(N)/C=C\O

Energy above the relaxed shape: 4.630 eV

{"atoms": ["C", "C", "N", "C", "C", "O", "H", "H", "H", "H", "H", "H", "H"],
 "positions": [[0.239, -2.044, -0.197], [0.036, -0.679, 0.056], [0.494, -0.146, 1.285], [-0.702, 0.372, -0.926], [-0.365, 1.858, -0.536], [0.512, 2.382, 0.094], [-0.332, -2.242, -1.105], [0.548, -2.79, 0.267], [0.983, -0.796, 1.855], [-0.127, 0.365, 2.102], [-1.283, 0.111, -1.631], [-0.865, 2.413, -1.429], [0.975, 1.598, 0.839]],
 "forces": [[-4.739, 9.293, -5.559], [-1.73, -1.255, -1.13], [-0.794, 3.4, 3.058], [8.174, 4.35, 10.485], [-7.63, -7.974, -9.461], [6.487, 0.527, 7.028], [0.633, -0.514, -0.157], [3.046, -5.879, 4.754], [0.695, -0.795, -0.069], [0.968, -1.641, -3.49], [-4.229, -1.521, -4.783], [0.851, 0.154, 2.019], [-1.734, 1.856, -2.694]]}